# Electron affinities of radicals (computed, gas phase, 298.15 K, ±0.6 kcal/mol)

radical	anion	electron affinity (kcal/mol)
CCn1ncnc1Oc1cn(C([NH])=O)cc1C	CCn1ncnc1Oc1cn(C([NH-])=O)cc1C	79.8